Calculated electron affinities of radicals (isolated molecules, 298.15 K, machine-learned potential, ±0.6 kcal/mol)

radical	anion	electron affinity (kcal/mol)
CC=C(C[NH])c1nnnc(C(C)C)c1C(=O)OC	CC=C(C[NH-])c1nnnc(C(C)C)c1C(=O)OC	33.1
[CH2]C(=O)Nc1cccc(C(F)(F)F)n1	[CH2-]C(=O)Nc1cccc(C(F)(F)F)n1	53.6
COc1ccc(C(C[O])CCl)cc1	COc1ccc(C(C[O-])CCl)cc1	55.3
[CH2]C(=O)Cc1ccnc(CC(=O)O)n1	[CH2-]C(=O)Cc1ccnc(CC(=O)O)n1	60.7
C=Cc1cccc(C(=O)[N]C)c1	C=Cc1cccc(C(=O)[N-]C)c1	67.2
CC(=O)Cc1ccnc([CH]C(=O)O)n1	CC(=O)Cc1ccnc([CH-]C(=O)O)n1	67.5
[C]#CCN=CC=C	[C-]#CCN=CC=C	70.0
CC(=O)[CH]c1ccnc(CC(=O)O)n1	CC(=O)[CH-]c1ccnc(CC(=O)O)n1	76.5
CC(=O)[N]c1cccc(C(F)(F)F)n1	CC(=O)[N-]c1cccc(C(F)(F)F)n1	77.1
CC(=O)Cc1ccnc(CC([O])=O)n1	CC(=O)Cc1ccnc(CC(=O)[O-])n1	88.6